# Computed enthalpies of isomers (gas phase, 298.15 K)

## C6H9NO3 (±0.2 kcal/mol)

| isomer | relative enthalpy (kcal/mol) |
| --- | --- |
| C=CC/C(CC(=O)O)=N\O | 0.0 |
| C=CC/C(CC(=O)O)=N/O | 0.1 |

## C14H17NO (±0.3 kcal/mol)

| isomer | relative enthalpy (kcal/mol) |
| --- | --- |
| C=C[C@@H](C[C@@H](C=C)C(N)=O)c1ccccc1 | 0.0 |
| C=C[C@H](C[C@@H](C=C)c1ccccc1)C(N)=O | 0.1 |

## C9H9F2NO (±0.2 kcal/mol)

| isomer | relative enthalpy (kcal/mol) |
| --- | --- |
| FC(F)[C@H]1N[C@@H]1Oc1ccccc1 | 0.0 |
| FC(F)[C@H]1N[C@H]1Oc1ccccc1 | 0.2 |

## C10H13F (±0.5 kcal/mol)

| isomer | relative enthalpy (kcal/mol) |
| --- | --- |
| CC[C@H](F)Cc1ccccc1 | 2.5 |
| CC(C)[C@H](F)c1ccccc1 | 2.8 |
| Cc1ccc(C[C@H](C)F)cc1 | 0.0 |
| C[C@H](F)CCc1ccccc1 | 1.8 |